# Computed proton affinities (isolated molecules, 298.15 K, ±0.4 kcal/mol)

## O=[N+]([O-])CP[SiH3]

ion formed	atom	proton affinity (kcal/mol)
O=[N+]([O-])C[PH2+][SiH3]	P	198.7

## ClCc1cnns1

ion formed	atom	proton affinity (kcal/mol)
ClCc1c[nH+]ns1	N	207.7
ClCc1cn[nH+]s1	N	203.4

## NN1C=CC=CC1

ion formed	atom	proton affinity (kcal/mol)
N[NH+]1C=CC=CC1	N	215.3
[NH3+]N1C=CC=CC1	N	207.8

## NCCCCl

ion formed	atom	proton affinity (kcal/mol)
[NH3+]CCCCl	N	220.3

## FC(F)C1CCNCN1

ion formed	atom	proton affinity (kcal/mol)
FC(F)C1CCNC[NH2+]1	N	221.2
FC(F)C1CC[NH2+]CN1	N	220.9

## COCCC(=O)CCO

ion formed	atom	proton affinity (kcal/mol)
COCCC(=[OH+])CCO	O	212.6